Computed bond dissociation enthalpies (gas phase, 298.15 K, from a machine-learned potential, ±0.5 kcal/mol)

**CC(C)c1ccc(-c2ccccc2)o1**

bond: radicals formed; bond dissociation enthalpy (kcal/mol)
- C-C: [CH3] + C[CH]c1ccc(-c2ccccc2)o1; 72.2
- C-H: C[C](C)c1ccc(-c2ccccc2)o1 + [H]; 81.1
- C-H: [CH2]C(C)c1ccc(-c2ccccc2)o1 + [H]; 102.3
- C-C: C[CH]C + [c]1ccc(-c2ccccc2)o1; 111.0
- C-H: CC(C)c1ccc(-c2c[c]ccc2)o1 + [H]; 112.6
- C-H: CC(C)c1ccc(-c2[c]cccc2)o1 + [H]; 112.7
- C-H: CC(C)c1ccc(-c2cc[c]cc2)o1 + [H]; 113.0
- C-H: CC(C)c1c[c]c(-c2ccccc2)o1 + [H]; 119.4
- C-H: CC(C)c1[c]cc(-c2ccccc2)o1 + [H]; 119.7
- C-C: CC(C)c1cc[c]o1 + [c]1ccccc1; 127.6

**CC(C)c1ccc(C#N)o1**

- C-C: [CH3] + C[CH]c1ccc(C#N)o1; 73.4
- C-H: C[C](C)c1ccc(C#N)o1 + [H]; 81.9
- C-H: [CH2]C(C)c1ccc(C#N)o1 + [H]; 102.8
- C-C: C[CH]C + N#Cc1cc[c]o1; 112.0
- C-H: CC(C)c1[c]cc(C#N)o1 + [H]; 120.5
- C-H: CC(C)c1c[c]c(C#N)o1 + [H]; 120.7
- C-C: CC(C)c1cc[c]o1 + [C]#N; 139.1

**CC(C)c1ccc(C(=O)O)o1**

- C-C: [CH3] + C[CH]c1ccc(C(=O)O)o1; 73.1
- C-H: C[C](C)c1ccc(C(=O)O)o1 + [H]; 81.7
- C-H: [CH2]C(C)c1ccc(C(=O)O)o1 + [H]; 102.8
- C-O: CC(C)c1ccc([C]=O)o1 + [OH]; 108.2
- O-H: CC(C)c1ccc(C([O])=O)o1 + [H]; 109.9
- C-C: C[CH]C + O=C(O)c1cc[c]o1; 111.4
- C-C: CC(C)c1cc[c]o1 + O=[C]O; 113.3
- C-H: CC(C)c1[c]cc(C(=O)O)o1 + [H]; 120.1
- C-H: CC(C)c1c[c]c(C(=O)O)o1 + [H]; 120.5

**CC(C)c1ccc(C(F)(F)F)o1**

- C-C: [CH3] + C[CH]c1ccc(C(F)(F)F)o1; 74.2
- C-H: C[C](C)c1ccc(C(F)(F)F)o1 + [H]; 82.8
- C-H: [CH2]C(C)c1ccc(C(F)(F)F)o1 + [H]; 102.8
- C-C: C[CH]C + FC(F)(F)c1cc[c]o1; 111.9
- C-C: CC(C)c1cc[c]o1 + F[C](F)F; 115.8
- C-F: CC(C)c1ccc([C](F)F)o1 + [F]; 118.6
- C-H: CC(C)c1[c]cc(C(F)(F)F)o1 + [H]; 120.4
- C-H: CC(C)c1c[c]c(C(F)(F)F)o1 + [H]; 120.9